Tautomeric equilibria (computed, gas phase, 298.15 K, machine-learned potential, ±1.9 kJ/mol):

{"tautomer_a": "CS(=O)C(=O)CC=O", "tautomer_b": "CS(=O)C(O)=CC=O", "delta_h_a_to_b_kj_per_mol": -0.9, "delta_g_a_to_b_kj_per_mol": 4.0}
{"tautomer_a": "CS(=O)C(=O)CC=O", "tautomer_b": "CS(=O)C(=O)C=CO", "delta_h_a_to_b_kj_per_mol": -12.3, "delta_g_a_to_b_kj_per_mol": -10.0}
{"tautomer_a": "CSC(=O)CC(N)=O", "tautomer_b": "CSC(O)=CC(N)=O", "delta_h_a_to_b_kj_per_mol": 28.8, "delta_g_a_to_b_kj_per_mol": 29.8}
{"tautomer_a": "CSC(=O)CC(N)=O", "tautomer_b": "CSC(=O)CC(=N)O", "delta_h_a_to_b_kj_per_mol": 57.7, "delta_g_a_to_b_kj_per_mol": 57.5}
{"tautomer_a": "CSC(=O)CC(N)=O", "tautomer_b": "CSC(=O)C=C(N)O", "delta_h_a_to_b_kj_per_mol": 26.4, "delta_g_a_to_b_kj_per_mol": 29.4}
{"tautomer_a": "CSC(=O)CC(N)=O", "tautomer_b": "CSC(O)=CC(=N)O", "delta_h_a_to_b_kj_per_mol": 89.6, "delta_g_a_to_b_kj_per_mol": 93.7}
{"tautomer_a": "C[Si](C)(C)C(=O)CC(=O)Br", "tautomer_b": "C[Si](C)(C)C(O)=CC(=O)Br", "delta_h_a_to_b_kj_per_mol": -25.1, "delta_g_a_to_b_kj_per_mol": -21.7}
{"tautomer_a": "C[Si](C)(C)C(=O)CC(=O)Br", "tautomer_b": "C[Si](C)(C)C(=O)C=C(O)Br", "delta_h_a_to_b_kj_per_mol": 17.6, "delta_g_a_to_b_kj_per_mol": 20.8}
{"tautomer_a": "C[Si](C)(C)C(=O)CC(=O)O", "tautomer_b": "C[Si](C)(C)C(O)=CC(=O)O", "delta_h_a_to_b_kj_per_mol": -19.4, "delta_g_a_to_b_kj_per_mol": -15.6}
{"tautomer_a": "C[Si](C)(C)C(=O)CC(=O)S(C)(=O)=O", "tautomer_b": "C[Si](C)(C)C(O)=CC(=O)S(C)(=O)=O", "delta_h_a_to_b_kj_per_mol": -21.6, "delta_g_a_to_b_kj_per_mol": -19.4}
{"tautomer_a": "C[Si](C)(C)C(=O)CC(=O)S(C)(=O)=O", "tautomer_b": "C[Si](C)(C)C(=O)C=C(O)S(C)(=O)=O", "delta_h_a_to_b_kj_per_mol": -2.2, "delta_g_a_to_b_kj_per_mol": 1.0}
{"tautomer_a": "C[Si](C)(C)C(=O)CC(=O)c1ccc(N)cc1", "tautomer_b": "C[Si](C)(C)C(=O)C=C(O)C1=CCC(=N)C=C1", "delta_h_a_to_b_kj_per_mol": 108.7, "delta_g_a_to_b_kj_per_mol": 108.6}
{"tautomer_a": "C[Si](C)(C)C(=O)CC(=O)c1ccc(N)cc1", "tautomer_b": "C[Si](C)(C)C(O)=CC(=O)C1=CCC(=N)C=C1", "delta_h_a_to_b_kj_per_mol": 95.5, "delta_g_a_to_b_kj_per_mol": 95.5}
{"tautomer_a": "C[Si](C)(C)C(=O)CC(=O)c1ccc(N)cc1", "tautomer_b": "C[Si](C)(C)C(=O)C=C(O)c1ccc(N)cc1", "delta_h_a_to_b_kj_per_mol": -9.0, "delta_g_a_to_b_kj_per_mol": -7.4}
{"tautomer_a": "C[Si](C)(C)C(=O)CC(=O)c1ccc(N)cc1", "tautomer_b": "C[Si](C)(C)C(O)=CC(=O)c1ccc(N)cc1", "delta_h_a_to_b_kj_per_mol": -20.6, "delta_g_a_to_b_kj_per_mol": -19.0}
{"tautomer_a": "Cc1ccc(C(=O)CC(=O)CC#N)cc1", "tautomer_b": "Cc1ccc(C(O)=CC(O)=CC#N)cc1", "delta_h_a_to_b_kj_per_mol": 29.7, "delta_g_a_to_b_kj_per_mol": 32.0}
{"tautomer_a": "Cc1ccc(C(=O)CC(=O)CC#N)cc1", "tautomer_b": "C=C1C=CC(C(=O)CC(O)=CC#N)C=C1", "delta_h_a_to_b_kj_per_mol": 135.7, "delta_g_a_to_b_kj_per_mol": 142.5}
{"tautomer_a": "Cc1ccc(C(=O)CC(=O)CC#N)cc1", "tautomer_b": "Cc1ccc(C(O)=CC(=O)CC#N)cc1", "delta_h_a_to_b_kj_per_mol": -13.8, "delta_g_a_to_b_kj_per_mol": -11.4}
{"tautomer_a": "Cc1ccc(C(=O)CC(=O)CC#N)cc1", "tautomer_b": "C=C1C=CC(C(=O)C=C(O)CC#N)C=C1", "delta_h_a_to_b_kj_per_mol": 115.9, "delta_g_a_to_b_kj_per_mol": 121.3}
{"tautomer_a": "Cc1ccc(C(=O)CC(=O)O)cc1", "tautomer_b": "C=C1C=CC(C(O)=CC(=O)O)C=C1", "delta_h_a_to_b_kj_per_mol": 123.4, "delta_g_a_to_b_kj_per_mol": 128.9}
{"tautomer_a": "Cc1ccc(C(=O)CC(=O)O)cc1", "tautomer_b": "Cc1ccc(C(O)=CC(=O)O)cc1", "delta_h_a_to_b_kj_per_mol": -8.2, "delta_g_a_to_b_kj_per_mol": -5.3}
{"tautomer_a": "Cc1ccc(C(=O)CC(=O)O)cc1", "tautomer_b": "Cc1ccc(C(=O)C=C(O)O)cc1", "delta_h_a_to_b_kj_per_mol": 18.9, "delta_g_a_to_b_kj_per_mol": 21.9}
{"tautomer_a": "Cc1ccc(C(=O)CC(=O)O)cc1", "tautomer_b": "C=c1ccc(=C(O)CC(=O)O)cc1", "delta_h_a_to_b_kj_per_mol": 116.1, "delta_g_a_to_b_kj_per_mol": 120.1}
{"tautomer_a": "N#CC(=O)CC(=O)C(F)F", "tautomer_b": "N#CC(=O)C=C(O)C(F)F", "delta_h_a_to_b_kj_per_mol": -20.1, "delta_g_a_to_b_kj_per_mol": -14.8}
{"tautomer_a": "N#CC(=O)CC(=O)C(F)F", "tautomer_b": "N#CC(O)=CC(=O)C(F)F", "delta_h_a_to_b_kj_per_mol": -21.6, "delta_g_a_to_b_kj_per_mol": -16.9}
{"tautomer_a": "N#CC(=O)CC(=O)C(F)F", "tautomer_b": "N#CC(=O)CC(O)=C(F)F", "delta_h_a_to_b_kj_per_mol": 54.2, "delta_g_a_to_b_kj_per_mol": 55.4}
{"tautomer_a": "N#CC(=O)CC(=O)C(F)F", "tautomer_b": "N#CC(O)=CC(O)=C(F)F", "delta_h_a_to_b_kj_per_mol": 53.9, "delta_g_a_to_b_kj_per_mol": 57.1}
{"tautomer_a": "N#CC(=O)CC(=O)S", "tautomer_b": "N#CC(=O)C=C(O)S", "delta_h_a_to_b_kj_per_mol": -2.7, "delta_g_a_to_b_kj_per_mol": 2.2}
{"tautomer_a": "N#CC(=O)CC(=O)S", "tautomer_b": "N#CC(O)=CC(=O)S", "delta_h_a_to_b_kj_per_mol": -21.8, "delta_g_a_to_b_kj_per_mol": -16.5}
{"tautomer_a": "N#CC(=O)CC(=O)S", "tautomer_b": "N#CC(=O)CC(O)=S", "delta_h_a_to_b_kj_per_mol": 15.0, "delta_g_a_to_b_kj_per_mol": 16.6}
{"tautomer_a": "N#CC(=O)CC(=O)S", "tautomer_b": "N#CC(O)=CC(O)=S", "delta_h_a_to_b_kj_per_mol": -10.9, "delta_g_a_to_b_kj_per_mol": -3.9}
{"tautomer_a": "NC(=O)C(=O)CC(=O)CCO", "tautomer_b": "NC(=O)C(O)=CC(=O)CCO", "delta_h_a_to_b_kj_per_mol": -5.9, "delta_g_a_to_b_kj_per_mol": -5.5}
{"tautomer_a": "NC(=O)C(=O)CC(=O)CCO", "tautomer_b": "NC(=O)C(O)=CC(O)=CCO", "delta_h_a_to_b_kj_per_mol": 66.3, "delta_g_a_to_b_kj_per_mol": 61.6}
{"tautomer_a": "NC(=O)C(=O)CC(=O)CCO", "tautomer_b": "NC(=O)C(=O)CC(O)=CCO", "delta_h_a_to_b_kj_per_mol": 48.4, "delta_g_a_to_b_kj_per_mol": 47.9}
{"tautomer_a": "NC(=O)C(=O)CC(=O)CCO", "tautomer_b": "N=C(O)C(=O)CC(=O)CCO", "delta_h_a_to_b_kj_per_mol": 58.7, "delta_g_a_to_b_kj_per_mol": 57.0}
{"tautomer_a": "NC(=O)C(=O)CC=O", "tautomer_b": "N=C(O)C(=O)CC=O", "delta_h_a_to_b_kj_per_mol": 46.8, "delta_g_a_to_b_kj_per_mol": 49.2}
{"tautomer_a": "NC(=O)C(=O)CC=O", "tautomer_b": "NC(=O)C(O)=CC=O", "delta_h_a_to_b_kj_per_mol": -15.9, "delta_g_a_to_b_kj_per_mol": -9.7}
{"tautomer_a": "NC(=O)C(=O)CC=O", "tautomer_b": "NC(=O)C(=O)C=CO", "delta_h_a_to_b_kj_per_mol": -20.1, "delta_g_a_to_b_kj_per_mol": -14.0}
{"tautomer_a": "NC(=O)C(=O)CC=O", "tautomer_b": "N=C(O)C(=O)C=CO", "delta_h_a_to_b_kj_per_mol": 20.9, "delta_g_a_to_b_kj_per_mol": 31.2}